Computed conformers (gas phase, atoms numbered as in the SMILES, hydrogens last, ±0.4 kJ/mol)

**C=C(C)[C@@H](O)[C@@H](O)Cc1ccc(N)cc1**

| conformer | shape | ΔE (kJ/mol) |
| --- | --- | --- |
| 1 | C1-C2-C4-O5 -3°; C2-C4-O5-H22 172°; C2-C4-C6-O7 -180°; C4-C6-O7-H24 170°; C4-C6-C8-C9 -175°; hydrogen bond O5-H···O7 2.17 Å | 0.00 |
| 2 | C1-C2-C4-O5 0°; C2-C4-O5-H22 64°; C2-C4-C6-O7 179°; C4-C6-O7-H24 38°; C4-C6-C8-C9 -62°; hydrogen bond O7-H···O5 2.16 Å | 3.27 |
| 3 | C1-C2-C4-O5 119°; C2-C4-O5-H22 -52°; C2-C4-C6-O7 -68°; C4-C6-O7-H24 -47°; C4-C6-C8-C9 64°; hydrogen bond O7-H···O5 2.19 Å | 5.06 |
| 4 | C1-C2-C4-O5 127°; C2-C4-O5-H22 88°; C2-C4-C6-O7 -73°; C4-C6-O7-H24 -175°; C4-C6-C8-C9 178°; hydrogen bond O5-H···O7 2.14 Å | 6.30 |
| 5 | C1-C2-C4-O5 122°; C2-C4-O5-H22 -52°; C2-C4-C6-O7 -71°; C4-C6-O7-H24 -49°; C4-C6-C8-C9 167°; hydrogen bond O7-H···O5 2.19 Å | 9.97 |

**C=C(C)[C@@H](O)[C@H](O)Cc1ccc(N)cc1**

| conformer | shape | ΔE (kJ/mol) |
| --- | --- | --- |
| 1 | C1-C2-C4-O5 116°; C2-C4-O5-H22 161°; C2-C4-C6-O7 -171°; C4-C6-O7-H24 -77°; C4-C6-C8-C9 68°; hydrogen bond O5-H···O7 2.12 Å | 0.00 |
| 2 | C1-C2-C4-O5 115°; C2-C4-O5-H22 -59°; C2-C4-C6-O7 -179°; C4-C6-O7-H24 45°; C4-C6-C8-C9 -86°; hydrogen bond O7-H···O5 2.14 Å | 2.31 |
| 3 | C1-C2-C4-O5 117°; C2-C4-O5-H22 -64°; C2-C4-C6-O7 -178°; C4-C6-O7-H24 49°; C4-C6-C8-C9 -172°; hydrogen bond O7-H···O5 2.18 Å | 3.51 |
| 4 | C1-C2-C4-O5 128°; C2-C4-O5-H22 -163°; C2-C4-C6-O7 -83°; C4-C6-O7-H24 -29°; C4-C6-C8-C9 56°; hydrogen bond O7-H···O5 2.04 Å | 3.86 |

**C=C(C)[C@@H](O)[C@@H](O)Cc1ccccc1**

| conformer | shape | ΔE (kJ/mol) |
| --- | --- | --- |
| 1 | C1-C2-C4-O5 -3°; C2-C4-O5-H21 173°; C2-C4-C6-O7 -180°; C4-C6-O7-H23 171°; C4-C6-C8-C9 -176°; hydrogen bond O5-H···O7 2.18 Å | 0.00 |
| 2 | C1-C2-C4-O5 157°; C2-C4-O5-H21 171°; C2-C4-C6-O7 -178°; C4-C6-O7-H23 168°; C4-C6-C8-C9 -174°; hydrogen bond O5-H···O7 2.18 Å | 3.59 |
| 3 | C1-C2-C4-O5 0°; C2-C4-O5-H21 62°; C2-C4-C6-O7 179°; C4-C6-O7-H23 37°; C4-C6-C8-C9 -62°; hydrogen bond O7-H···O5 2.16 Å | 3.73 |
| 4 | C1-C2-C4-O5 119°; C2-C4-O5-H21 -52°; C2-C4-C6-O7 -68°; C4-C6-O7-H23 -47°; C4-C6-C8-C9 64°; hydrogen bond O7-H···O5 2.19 Å | 4.39 |
| 5 | C1-C2-C4-O5 109°; C2-C4-O5-H21 -49°; C2-C4-C6-O7 53°; C4-C6-O7-H23 67°; C4-C6-C8-C9 -63° | 5.77 |

**C=C(C)[C@@H](O)[C@H](O)Cc1ccccc1**

| conformer | shape | ΔE (kJ/mol) |
| --- | --- | --- |
| 1 | C1-C2-C4-O5 124°; C2-C4-O5-H21 168°; C2-C4-C6-O7 -177°; C4-C6-O7-H23 178°; C4-C6-C8-C9 178°; hydrogen bond O5-H···O7 2.15 Å | 0.00 |
| 2 | C1-C2-C4-O5 -17°; C2-C4-O5-H21 85°; C2-C4-C6-O7 -69°; C4-C6-O7-H23 57°; C4-C6-C8-C9 -64°; hydrogen bond O5-H···O7 2.22 Å | 0.72 |
| 3 | C1-C2-C4-O5 116°; C2-C4-O5-H21 -64°; C2-C4-C6-O7 -178°; C4-C6-O7-H23 49°; C4-C6-C8-C9 -168°; hydrogen bond O7-H···O5 2.18 Å | 4.28 |
| 4 | C1-C2-C4-O5 120°; C2-C4-O5-H21 -50°; C2-C4-C6-O7 -73°; C4-C6-O7-H23 -44°; C4-C6-C8-C9 -65°; hydrogen bond O7-H···O5 2.13 Å | 6.28 |
| 5 | C1-C2-C4-O5 -140°; C2-C4-O5-H21 83°; C2-C4-C6-O7 -67°; C4-C6-O7-H23 61°; C4-C6-C8-C9 -64°; hydrogen bond O5-H···O7 2.27 Å | 6.52 |